**Conformers, computed (isolated molecules, atoms numbered as in the SMILES, hydrogens last, machine-learned potential, ±0.4 kJ/mol)**

C#C/C=C/C=C\C=C/CN

conformer,shape,relative energy (kJ/mol)
1,C3-C4-C5-C6 -180°; C5-C6-C7-C8 -179°; C7-C8-C9-N10 -125°; C8-C9-N10-H20 66°,0.0
2,C3-C4-C5-C6 180°; C5-C6-C7-C8 179°; C7-C8-C9-N10 112°; C8-C9-N10-H20 -55°,0.0
3,C3-C4-C5-C6 -179°; C5-C6-C7-C8 -177°; C7-C8-C9-N10 -67°; C8-C9-N10-H20 -170°,4.7
4,C3-C4-C5-C6 -180°; C5-C6-C7-C8 -178°; C7-C8-C9-N10 -125°; C8-C9-N10-H20 -175°,5.8

C#C/C=C/C=C\C=C\CN

conformer,shape,relative energy (kJ/mol)
1,C3-C4-C5-C6 -180°; C5-C6-C7-C8 180°; C7-C8-C9-N10 -124°; C8-C9-N10-H20 66°,0.0
2,C3-C4-C5-C6 180°; C5-C6-C7-C8 -180°; C7-C8-C9-N10 -6°; C8-C9-N10-H20 174°,0.5
3,C3-C4-C5-C6 175°; C5-C6-C7-C8 -42°; C7-C8-C9-N10 -117°; C8-C9-N10-H20 54°,13.0
4,C3-C4-C5-C6 174°; C5-C6-C7-C8 -42°; C7-C8-C9-N10 -7°; C8-C9-N10-H20 -68°,13.4
5,C3-C4-C5-C6 176°; C5-C6-C7-C8 -42°; C7-C8-C9-N10 -122°; C8-C9-N10-H20 67°,13.5

COC(=O)[C@H](c1cccc(C(=O)O)n1)[C@H]1CCN[C@@H]2CSCC[C@H]12

conformer,shape,relative energy (kJ/mol)
1,C1-O2-C3-O4 0°; O2-C3-C5-C6 -117°; C3-C5-C6-C7 -53°; C9-C10-C11-O12 -180°; C10-C11-O13-H32 180°; C5 on C15 axial; C20 on C19 equatorial; C23 on C24 axial; N18 on C19 axial; C15 on C24 equatorial,0.0
2,C1-O2-C3-O4 1°; O2-C3-C5-C6 -158°; C3-C5-C6-C7 -47°; C9-C10-C11-O12 -1°; C10-C11-O13-H32 -1°; hydrogen bond O13-H···N14 1.97 Å,6.5
3,C1-O2-C3-O4 -5°; O2-C3-C5-C6 -56°; C3-C5-C6-C7 137°; C9-C10-C11-O12 0°; C10-C11-O13-H32 -180°; C5 on C15 axial; C20 on C19 equatorial; C23 on C24 axial; N18 on C19 axial; C15 on C24 equatorial,14.0
4,C1-O2-C3-O4 -1°; O2-C3-C5-C6 72°; C3-C5-C6-C7 -67°; C9-C10-C11-O12 0°; C10-C11-O13-H32 0°; hydrogen bond O13-H···N14 1.98 Å,16.3
5,C1-O2-C3-O4 -1°; O2-C3-C5-C6 42°; C3-C5-C6-C7 -45°; C9-C10-C11-O12 2°; C10-C11-O13-H32 -180°; C5 on C15 axial; C20 on C19 equatorial; C23 on C24 axial; N18 on C19 axial; C15 on C24 equatorial,22.4

COC(=O)[C@H](c1cccc(C(=O)O)n1)[C@H]1CCN[C@@H]2CSCC[C@@H]12

conformer,shape,relative energy (kJ/mol)
1,C1-O2-C3-O4 -1°; O2-C3-C5-C6 -90°; C3-C5-C6-C7 -56°; C9-C10-C11-O12 0°; C10-C11-O13-H32 0°; hydrogen bond O13-H···N14 1.98 Å,0.0
2,C1-O2-C3-O4 1°; O2-C3-C5-C6 -152°; C3-C5-C6-C7 -56°; C9-C10-C11-O12 -1°; C10-C11-O13-H32 0°; hydrogen bond O13-H···N14 1.97 Å,7.8
3,C1-O2-C3-O4 8°; O2-C3-C5-C6 -139°; C3-C5-C6-C7 -14°; C9-C10-C11-O12 -1°; C10-C11-O13-H32 0°; hydrogen bond O13-H···N14 1.97 Å,10.1
4,C1-O2-C3-O4 -1°; O2-C3-C5-C6 -101°; C3-C5-C6-C7 -42°; C9-C10-C11-O12 0°; C10-C11-O13-H32 0°; hydrogen bond O13-H···N14 1.98 Å,10.5
5,C1-O2-C3-O4 0°; O2-C3-C5-C6 -97°; C3-C5-C6-C7 -54°; C9-C10-C11-O12 0°; C10-C11-O13-H32 0°; hydrogen bond O13-H···N14 1.98 Å,13.1

COC(=O)[C@H](c1cccc(C(=O)O)n1)[C@@H]1CCN[C@H]2CSCC[C@H]12

conformer,shape,relative energy (kJ/mol)
1,C1-O2-C3-O4 -2°; O2-C3-C5-C6 -93°; C3-C5-C6-C7 107°; C9-C10-C11-O12 3°; C10-C11-O13-H32 1°; C5 on C15 axial; C20 on C19 equatorial; C23 on C24 equatorial; N18 on C19 equatorial; C15 on C24 equatorial; hydrogen bond O13-H···N14 1.98 Å,0.0
2,C1-O2-C3-O4 0°; O2-C3-C5-C6 -121°; C3-C5-C6-C7 -65°; C9-C10-C11-O12 1°; C10-C11-O13-H32 180°; C5 on C15 axial; C20 on C19 equatorial; C23 on C24 equatorial; N18 on C19 equatorial; C15 on C24 equatorial,11.8
3,C1-O2-C3-O4 2°; O2-C3-C5-C6 -123°; C3-C5-C6-C7 143°; C9-C10-C11-O12 2°; C10-C11-O13-H32 0°; C5 on C15 axial; C20 on C19 equatorial; C23 on C24 equatorial; N18 on C19 equatorial; C15 on C24 equatorial; hydrogen bond O13-H···N14 1.97 Å,12.7
4,C1-O2-C3-O4 0°; O2-C3-C5-C6 -113°; C3-C5-C6-C7 -68°; C9-C10-C11-O12 -1°; C10-C11-O13-H32 0°; hydrogen bond O13-H···N14 1.98 Å,14.4
5,C1-O2-C3-O4 1°; O2-C3-C5-C6 -116°; C3-C5-C6-C7 -145°; C9-C10-C11-O12 0°; C10-C11-O13-H32 0°; hydrogen bond O13-H···N14 1.97 Å,19.4

CN(C)/C(=C/N)c1cccc(C#N)c1

conformer,shape,relative energy (kJ/mol)
1,C1-N2-C4-C5 121°; C4-C5-N6-H22 -147°; N2-C4-C7-C8 140°,0.0
2,C1-N2-C4-C5 120°; C4-C5-N6-H22 -147°; N2-C4-C7-C8 -39°,0.3
3,C1-N2-C4-C5 -5°; C4-C5-N6-H22 18°; N2-C4-C7-C8 -47°,3.7